Bonds broken and formed, computed (isolated molecules, 298.15 K, bond dissociation enthalpies in kcal/mol, machine-learned potential, ±0.5 kcal/mol)

CN(CC#N)C(=O)CN + chloromethane (CCl) → CN(C)CC#N + NCC(=O)Cl; broken N-C in CN(CC#N)C(=O)CN 90.5, C-Cl in chloromethane (CCl) 83.6; formed N-C in CN(C)CC#N 81.6, C-Cl in NCC(=O)Cl 84.4; ΔH 174.1 - 166.0 = 8.1 kcal/mol

CN(CC#N)C(=O)CS + hydrogen sulfide (S) → SCS + CN(C=O)CC#N; broken C-C in CN(CC#N)C(=O)CS 79.4, S-H in hydrogen sulfide (S) 90.9; formed C-S in SCS 67.4, C-H in CN(C=O)CC#N 95.3; ΔH 170.3 - 162.7 = 7.6 kcal/mol

CN(CC#N)C(=O)C[N+](=O)[O-] + methane (C) → CN(C)C(=O)C[N+](=O)[O-] + acetonitrile (CC#N); broken N-C in CN(CC#N)C(=O)C[N+](=O)[O-] 79.4, C-H in methane (C) 104.7; formed N-C in CN(C)C(=O)C[N+](=O)[O-] 89.9, C-H in acetonitrile (CC#N) 96.3; ΔH 184.1 - 186.2 = -2.1 kcal/mol